**Calculated enthalpies of isomers (isolated molecules, 298.15 K, ±1.9 kJ/mol)**

C10H19N3O:

| isomer | relative enthalpy (kJ/mol) |
| --- | --- |
| O/N=C/N1CC[C@H]2NCCCCC[C@H]21 | 93 |
| CN(CCO)c1ccnn1C(C)(C)C | 0 |

C17H15N3O:

| isomer | relative enthalpy (kJ/mol) |
| --- | --- |
| CN(c1ccccc1)c1cncc2ccc(/C=N\O)cc12 | 11 |
| CN(c1ccccc1)c1cncc2ccc(/C=N/O)cc12 | 0 |